Isomers of C10H15N, calculated (isolated molecules, 298.15 K, ±0.009 eV)

isomer: relative enthalpy (eV)
N#C[C@@H]1CC[C@H](C2CCC2)C1: 0.000
N#C[C@@H]1CC[C@@H](C2CCC2)C1: 0.006